Tautomers (calculated, gas phase, 298.15 K, ±0.4 kcal/mol)

tautomer A        tautomer B        ΔH (A to B) (kcal/mol)  ΔG (A to B) (kcal/mol)  B at equilibrium (%)
C=CC(=O)OCC(N)=O  C=CC(=O)OC=C(N)O  24.2                    24.4                    <1
C=CC(=O)OCC(N)=O  C=CC(=O)OCC(=N)O  11.7                    12.1                    <1
C#CCC=CC=C=O      C#CCC=CC#CO       31.2                    30.1                    <1
C=C(C)C=CC=C=O    C=C(C)C=CC#CO     31.3                    30.0                    <1
C=CCC=CC=C=O      C=CCC=CC#CO       30.7                    29.6                    <1
CC(=O)C=CC=C=O    C=C(O)C=CC#CO     43.0                    42.6                    <1
CC(=O)C=CC=C=O    C=C(O)C=CC=C=O    11.5                    11.8                    <1
CC(=O)C=CC=C=O    CC(=O)C=CC#CO     33.1                    32.1                    <1
CC(=O)CC=CC=C=O   CC(O)=CC=CC#CO    36.2                    35.0                    <1
CC(=O)CC=CC=C=O   CC(O)=CC=CC=C=O   5.8                     5.7                     <1
CC(=O)CC=CC=C=O   C=C(O)CC=CC=C=O   12.2                    12.3                    <1
CC(=O)CC=CC=C=O   CC(=O)C=CCC#CO    32.4                    31.0                    <1